Enthalpies of homolysis (calculated, isolated molecules, 298.15 K, some bonds left out, machine-learned potential, ±2 kJ/mol):

**C=Cc1snnc1F**

| bond | radicals formed | enthalpy of homolysis (kJ/mol) |
| --- | --- | --- |
| C-F | C=Cc1[c]nns1 + fluorine atom ([F]) | 530 |
| C-C | vinyl radical ([CH]=C) + Fc1[c]snn1 | 519 |
| C-H | [CH]=Cc1snnc1F + hydrogen atom ([H]) | 469 |

**C=Cn1c(Cl)cnc1N**

| bond | radicals formed | enthalpy of homolysis (kJ/mol) |
| --- | --- | --- |
| C-H | C=Cn1c(Cl)[c]nc1N + hydrogen atom ([H]) | 498 |
| C-H | [CH]=Cn1c(Cl)cnc1N + hydrogen atom ([H]) | 469 |
| C-N | C=Cn1[c]ncc1Cl + amino radical ([NH2]) | 460 |
| C-H | C=[C]n1c(Cl)cnc1N + hydrogen atom ([H]) | 454 |
| C-Cl | C=Cn1[c]cnc1N + chlorine atom ([Cl]) | 419 |
| N-H | C=Cn1c(Cl)cnc1[NH] + hydrogen atom ([H]) | 348 |
| C-N | vinyl radical ([CH]=C) + NC1=NC=C(Cl)[N]1 | 309 |

**C=Cn1c(Sc2cncs2)cnc1[N+](=O)[O-]**

| bond | radicals formed | enthalpy of homolysis (kJ/mol) |
| --- | --- | --- |
| C-H | C=Cn1c(Sc2cncs2)[c]nc1[N+](=O)[O-] + hydrogen atom ([H]) | 496 |
| C-H | C=Cn1c(Sc2[c]ncs2)cnc1[N+](=O)[O-] + hydrogen atom ([H]) | 482 |
| C-H | [CH]=Cn1c(Sc2cncs2)cnc1[N+](=O)[O-] + hydrogen atom ([H]) | 468 |
| C-H | C=Cn1c(Sc2cn[c]s2)cnc1[N+](=O)[O-] + hydrogen atom ([H]) | 464 |
| C-H | C=[C]n1c(Sc2cncs2)cnc1[N+](=O)[O-] + hydrogen atom ([H]) | 461 |
| C-N | vinyl radical ([CH]=C) + O=[N+]([O-])C1=NC=C(Sc2cncs2)[N]1 | 354 |
| C-S | C=Cn1[c]cnc1[N+](=O)[O-] + [S]c1cncs1 | 341 |
| C-S | C=Cn1c([S])cnc1[N+](=O)[O-] + [c]1cncs1 | 336 |